**Conformers, calculated (isolated molecules, atoms numbered as in the SMILES, hydrogens last, ±0.1 kcal/mol)**

CN[C@H]1COC[C@H](/C=N/c2ccsc2)OC1:

conformer: shape | relative energy (kcal/mol)
1: C1-N2-C3-C4 72°; C6-C7-C8-N9 51°; C8-N9-C10-C11 -141° | 0.00
2: C1-N2-C3-C4 -179°; C6-C7-C8-N9 11°; C8-N9-C10-C11 141° | 0.73
3: C1-N2-C3-C4 179°; C6-C7-C8-N9 8°; C8-N9-C10-C11 20° | 0.79
4: C1-N2-C3-C4 169°; C6-C7-C8-N9 28°; C8-N9-C10-C11 -140° | 1.90
5: C1-N2-C3-C4 -61°; C6-C7-C8-N9 38°; C8-N9-C10-C11 -141° | 2.10

CN[C@H]1COC[C@@H](/C=N/c2ccsc2)OC1:

1: C1-N2-C3-C4 -179°; C6-C7-C8-N9 -46°; C8-N9-C10-C11 19° | 0.00
2: C1-N2-C3-C4 180°; C6-C7-C8-N9 -89°; C8-N9-C10-C11 -141° | 0.44
3: C1-N2-C3-C4 178°; C6-C7-C8-N9 -54°; C8-N9-C10-C11 23° | 0.74
4: C1-N2-C3-C4 163°; C6-C7-C8-N9 -47°; C8-N9-C10-C11 -23° | 1.98
5: C1-N2-C3-C4 163°; C6-C7-C8-N9 -96°; C8-N9-C10-C11 -29° | 2.17

CN[C@H]1COC[C@@H](/C=N\c2ccsc2)OC1:

1: C1-N2-C3-C4 -180°; C6-C7-C8-N9 -76°; C8-N9-C10-C11 111° | 0.00
2: C1-N2-C3-C4 179°; C6-C7-C8-N9 -136°; C8-N9-C10-C11 -50° | 0.02
3: C1-N2-C3-C4 -180°; C6-C7-C8-N9 -95°; C8-N9-C10-C11 -97° | 0.05
4: C1-N2-C3-C4 77°; C6-C7-C8-N9 -87°; C8-N9-C10-C11 104° | 1.94

C[Si](C)(C)[C@H](N[C@H]1CO1)C(=O)O:

1: C1-Si2-C5-N6 74°; Si2-C5-N6-C7 148°; C5-N6-C7-C8 -146°; Si2-C5-C10-O11 -71°; C5-C10-O12-H27 3°; hydrogen bond O12-H···N6 1.96 Å | 0.00
2: C1-Si2-C5-N6 171°; Si2-C5-N6-C7 165°; C5-N6-C7-C8 -151°; Si2-C5-C10-O11 98°; C5-C10-O12-H27 177° | 0.94
3: C1-Si2-C5-N6 165°; Si2-C5-N6-C7 59°; C5-N6-C7-C8 -156°; Si2-C5-C10-O11 91°; C5-C10-O12-H27 176° | 1.00
4: C1-Si2-C5-N6 170°; Si2-C5-N6-C7 166°; C5-N6-C7-C8 96°; Si2-C5-C10-O11 93°; C5-C10-O12-H27 176° | 1.29
5: C1-Si2-C5-N6 -162°; Si2-C5-N6-C7 167°; C5-N6-C7-C8 -143°; Si2-C5-C10-O11 -72°; C5-C10-O12-H27 -177° | 1.90